Isomers (computed, gas phase, 298.15 K, ±1.9 kJ/mol)

C8H15F3OSi:

| isomer | enthalpy above the lowest of these (kJ/mol) |
| --- | --- |
| C[Si](C)(C)[C@H](CC=O)CC(F)(F)F | 0 |
| CC[Si](C)(C)[C@H]1C[C@@H]1OC(F)(F)F | 83 |

C13H18N6O4:

| isomer | enthalpy above the lowest of these (kJ/mol) |
| --- | --- |
| CCc1c([N+](=O)[O-])nc(C(C)C)n1/C=C(\C)COc1nnno1 | 0 |
| CCc1c([N+](=O)[O-])nc(C(C)C)n1/C=C(/C)COc1nnno1 | 7 |